Computed bonds broken and formed (gas phase, 298.15 K, bond dissociation enthalpies in kJ/mol, ±2 kJ/mol)

NC1CCCC1Br + CCl (chloromethane) → CBr (bromomethane) + NC1CCCC1Cl; broken Br-C in NC1CCCC1Br 296, C-Cl in CCl (chloromethane) 350; formed Br-C in CBr (bromomethane) 294, C-Cl in NC1CCCC1Cl 354; ΔH 646 - 648 = -2 kJ/mol

NC1CCCC1C1CC1 + O (water) → OC1CCCC1C1CC1 + N (ammonia); broken C-N in NC1CCCC1C1CC1 353, O-H in O (water) 496; formed C-O in OC1CCCC1C1CC1 391, N-H in N (ammonia) 449; ΔH 849 - 840 = 9 kJ/mol